Bond lengths and angles of Sc1cnccn1 (computed, isolated molecules, atoms numbered as in the SMILES, hydrogens last)

| bond | length (Å) |
| --- | --- |
| S1-C2 | 1.758 |
| C2:C3 | 1.402 |
| C3:N4 | 1.325 |
| N4:C5 | 1.338 |
| C5:C6 | 1.385 |
| C6:N7 | 1.337 |
| N7:C2 | 1.328 |
| S1-H8 | 1.337 |
| C3-H9 | 1.082 |
| C5-H10 | 1.081 |
| C6-H11 | 1.081 |

| angle | value (degrees) |
| --- | --- |
| S1-C2-C3 | 118.9 |
| S1-C2-N7 | 119.2 |
| C3-C2-N7 | 121.9 |
| C2-C3-N4 | 121.8 |
| C3-N4-C5 | 116.4 |
| N4-C5-C6 | 121.7 |
| C5-C6-N7 | 122.3 |
| C6-N7-C2 | 115.9 |